# Computed reaction enthalpies from bond strengths (isolated molecules, 298.15 K, bond dissociation enthalpies in kJ/mol, ±2 kJ/mol)

COCC(=O)NC[N+](=O)[O-] + OO -> COCC(=O)O + O=[N+]([O-])CNO
Broken: C-N in COCC(=O)NC[N+](=O)[O-] 411.8, O-O in OO 209.5
Formed: C-O in COCC(=O)O 452.6, N-O in O=[N+]([O-])CNO 266.7
ΔH = 621.3 - 719.3 = -98.0 kJ/mol

COCNC(=O)CC(=O)OC + C -> COC + COCNC(=O)CC=O
Broken: O-C in COCNC(=O)CC(=O)OC 425.6, C-H in C 438.0
Formed: O-C in COC 349.5, C-H in COCNC(=O)CC=O 377.2
ΔH = 863.6 - 726.7 = 136.9 kJ/mol

COCNC(=O)CC(C)=O + [H][H] -> COC + CC(=O)CC(N)=O
Broken: C-N in COCNC(=O)CC(C)=O 410.2, H-H in [H][H] 435.4
Formed: C-H in COC 402.0, N-H in CC(=O)CC(N)=O 478.2
ΔH = 845.6 - 880.2 = -34.6 kJ/mol